# Reaction thermochemistry (calculated, isolated molecules, 298.15 K, machine-learned potential, ±3 kJ/mol)

reaction	type	reaction enthalpy (kJ/mol)	Gibbs energy of reaction (kJ/mol)
C1CCC2OCC2C1 + chlorine, ClCl ⇌ ClC12CCCCC1OC2 + hydrogen chloride, Cl	chlorination of a saturated carbon	-139.5	-136.6
C1CCC2OCC2C1 + chlorine, ClCl ⇌ ClC1CCCC2OCC12 + hydrogen chloride, Cl	chlorination of a saturated carbon	-133.5	-131.4
C1CCC2OCC2NC1 + chlorine, ClCl ⇌ ClC12COC1CCCCN2 + hydrogen chloride, Cl	chlorination of a saturated carbon	-150.3	-147.1
C1CCC2OCC2NC1 + chlorine, ClCl ⇌ ClC1CCC2OCC2NC1 + hydrogen chloride, Cl	chlorination of a saturated carbon	-133.5	-131.2